# Conformers, computed (gas phase, atoms numbered as in the SMILES, hydrogens last, ±0.4 kJ/mol)

## CN(C)[C@H]1CCC[C@@H]2COC[C@@H]21

conformer,shape,energy above the lowest (kJ/mol)
1,C1-N2-C4-C5 77°; N2 on C4 equatorial; C9 on C8 axial; C11 on C12 equatorial,0.0
2,C1-N2-C4-C5 -79°; N2 on C4 equatorial; C9 on C8 axial; C11 on C12 equatorial,11.3
3,C1-N2-C4-C5 75°,13.0
4,C1-N2-C4-C5 -178°,13.7
5,C1-N2-C4-C5 157°; N2 on C4 axial; C9 on C8 equatorial; C11 on C12 axial,15.4

## CCCOc1cccc(O)c1

conformer,shape,energy above the lowest (kJ/mol)
1,C1-C2-C3-O4 63°; C2-C3-O4-C5 -179°; C3-O4-C5-C6 -180°; C8-C9-O10-H22 0°,0.0
2,C1-C2-C3-O4 -63°; C2-C3-O4-C5 179°; C3-O4-C5-C6 1°; C8-C9-O10-H22 179°,0.5
3,C1-C2-C3-O4 -180°; C2-C3-O4-C5 180°; C3-O4-C5-C6 -180°; C8-C9-O10-H22 0°,0.7
4,C1-C2-C3-O4 63°; C2-C3-O4-C5 -179°; C3-O4-C5-C6 -1°; C8-C9-O10-H22 0°,1.0
5,C1-C2-C3-O4 180°; C2-C3-O4-C5 179°; C3-O4-C5-C6 0°; C8-C9-O10-H22 1°,1.7

## CC#C/C=C/C=C\C=C/CO

conformer,shape,energy above the lowest (kJ/mol)
1,C4-C5-C6-C7 -180°; C6-C7-C8-C9 -180°; C8-C9-C10-O11 -120°; C9-C10-O11-H23 55°,0.0
2,C4-C5-C6-C7 180°; C6-C7-C8-C9 178°; C8-C9-C10-O11 61°; C9-C10-O11-H23 44°,4.0
3,C4-C5-C6-C7 179°; C6-C7-C8-C9 179°; C8-C9-C10-O11 136°; C9-C10-O11-H23 173°,4.5
4,C4-C5-C6-C7 -176°; C6-C7-C8-C9 50°; C8-C9-C10-O11 132°; C9-C10-O11-H23 -60°,7.7
5,C4-C5-C6-C7 -167°; C6-C7-C8-C9 56°; C8-C9-C10-O11 -122°; C9-C10-O11-H23 80°,8.9

## CCc1cncc2ccc(/C=C/[N+](=O)[O-])nc12

conformer,shape,energy above the lowest (kJ/mol)
1,C1-C2-C3-C4 103°; C9-C10-C11-C12 179°; C11-C12-N13-O14 -1°,0.0
2,C1-C2-C3-C4 0°; C9-C10-C11-C12 180°; C11-C12-N13-O14 180°,3.3
3,C1-C2-C3-C4 101°; C9-C10-C11-C12 1°; C11-C12-N13-O14 180°,4.5
4,C1-C2-C3-C4 -2°; C9-C10-C11-C12 1°; C11-C12-N13-O14 -1°,7.9

## O=C(CCl)CCCl

conformer,shape,energy above the lowest (kJ/mol)
1,O1-C2-C3-Cl4 -136°; O1-C2-C5-C6 -29°; C2-C5-C6-Cl7 -71°,0.0
2,O1-C2-C3-Cl4 152°; O1-C2-C5-C6 6°; C2-C5-C6-Cl7 -179°,0.7
3,O1-C2-C3-Cl4 -130°; O1-C2-C5-C6 -135°; C2-C5-C6-Cl7 57°,1.4
4,O1-C2-C3-Cl4 0°; O1-C2-C5-C6 0°; C2-C5-C6-Cl7 180°,5.1
5,O1-C2-C3-Cl4 -67°; O1-C2-C5-C6 104°; C2-C5-C6-Cl7 75°,18.8

## C[C@](CCN)(CC(N)=O)C[C@H]1C[C@]2(C(F)(F)F)CCCC[C@H]2S1

conformer,shape,energy above the lowest (kJ/mol)
1,C1-C2-C3-C4 -56°; C2-C3-C4-N5 179°; C3-C4-N5-H31 -66°; C1-C2-C6-C7 -58°; C2-C6-C7-N8 -101°; C12 on C13 equatorial; C14 on C13 axial; S23 on C22 equatorial,0.0
2,C1-C2-C3-C4 -176°; C2-C3-C4-N5 91°; C3-C4-N5-H31 53°; C1-C2-C6-C7 -152°; C2-C6-C7-N8 -97°; C12 on C13 equatorial; C14 on C13 axial; S23 on C22 equatorial; hydrogen bond N8-H···N5 1.96 Å,0.5
3,C1-C2-C3-C4 165°; C2-C3-C4-N5 164°; C3-C4-N5-H31 58°; C1-C2-C6-C7 -178°; C2-C6-C7-N8 -111°; C12 on C13 equatorial; C14 on C13 axial; S23 on C22 equatorial,9.1
4,C1-C2-C3-C4 -64°; C2-C3-C4-N5 180°; C3-C4-N5-H31 63°; C1-C2-C6-C7 180°; C2-C6-C7-N8 109°; C12 on C13 equatorial; C14 on C13 axial; S23 on C22 equatorial,10.7
5,C1-C2-C3-C4 -85°; C2-C3-C4-N5 58°; C3-C4-N5-H31 178°; C1-C2-C6-C7 -172°; C2-C6-C7-N8 142°; C12 on C13 equatorial; C14 on C13 axial; S23 on C22 equatorial,11.3